Electron affinities of radicals, computed (isolated molecules, 298.15 K, from a machine-learned potential, ±2 kJ/mol):

{"radical": "CC(=O)[C]1CCCC1C", "anion": "CC(=O)[C-]1CCCC1C", "electron_affinity_kj_per_mol": 144}
{"radical": "[CH2]C(=O)C1CCCC1C", "anion": "[CH2-]C(=O)C1CCCC1C", "electron_affinity_kj_per_mol": 188}
{"radical": "CC([O])(O)CC1CC1", "anion": "CC([O-])(O)CC1CC1", "electron_affinity_kj_per_mol": 240}
{"radical": "[C]#CCCC(=N)OC", "anion": "[C-]#CCCC(=N)OC", "electron_affinity_kj_per_mol": 309}